Conformers (calculated, gas phase, atoms numbered as in the SMILES, hydrogens last, machine-learned potential, ±0.4 kJ/mol)

NC(=O)CCO[C@]1(C(=O)O)C[C@@H]2NCCCC[C@H]2CN1:

conformer	shape	ΔE (kJ/mol)
1	H21-N1-C2-O3 1°; N1-C2-C4-C5 174°; C2-C4-C5-O6 -62°; C4-C5-O6-C7 170°; C5-O6-C7-C8 -67°; hydrogen bond O10-H···O3 1.79 Å; hydrogen bond O10-H···O6 2.22 Å; hydrogen bond N20-H···O9 2.17 Å	0.00
2	H21-N1-C2-O3 3°; N1-C2-C4-C5 -42°; C2-C4-C5-O6 68°; C4-C5-O6-C7 101°; C5-O6-C7-C8 -51°; O6 on C7 equatorial; C8 on C7 axial; N13 on C12 equatorial; C17 on C18 equatorial; hydrogen bond N1-H···O6 2.08 Å; hydrogen bond O10-H···N20 1.91 Å	12.61
3	H21-N1-C2-O3 -166°; N1-C2-C4-C5 -5°; C2-C4-C5-O6 -68°; C4-C5-O6-C7 175°; C5-O6-C7-C8 -70°; hydrogen bond N1-H···O9 2.06 Å	16.19
4	H21-N1-C2-O3 176°; N1-C2-C4-C5 -39°; C2-C4-C5-O6 70°; C4-C5-O6-C7 174°; C5-O6-C7-C8 -67°; hydrogen bond N1-H···O6 2.04 Å	23.01
5	H21-N1-C2-O3 7°; N1-C2-C4-C5 -78°; C2-C4-C5-O6 -49°; C4-C5-O6-C7 -100°; C5-O6-C7-C8 49°; O6 on C7 equatorial; C8 on C7 axial; N13 on C12 equatorial; C17 on C18 equatorial; hydrogen bond O10-H···N20 2.04 Å	26.80

NC(=O)CCO[C@]1(C(=O)O)C[C@@H]2NCCCC[C@@H]2CN1:

conformer	shape	ΔE (kJ/mol)
1	H21-N1-C2-O3 6°; N1-C2-C4-C5 134°; C2-C4-C5-O6 -55°; C4-C5-O6-C7 -166°; C5-O6-C7-C8 69°; O6 on C7 axial; C8 on C7 equatorial; N13 on C12 axial; C17 on C18 equatorial; hydrogen bond N13-H···O3 2.24 Å	0.00
2	H21-N1-C2-O3 -6°; N1-C2-C4-C5 2°; C2-C4-C5-O6 -67°; C4-C5-O6-C7 176°; C5-O6-C7-C8 -68°; O6 on C7 axial; C8 on C7 equatorial; N13 on C12 axial; C17 on C18 equatorial; hydrogen bond N1-H···O9 2.10 Å	3.18
3	H21-N1-C2-O3 -5°; N1-C2-C4-C5 -69°; C2-C4-C5-O6 65°; C4-C5-O6-C7 158°; C5-O6-C7-C8 -69°; O6 on C7 axial; C8 on C7 equatorial; N13 on C12 axial; C17 on C18 equatorial; hydrogen bond N1-H···O6 2.20 Å	3.44
4	H21-N1-C2-O3 -6°; N1-C2-C4-C5 176°; C2-C4-C5-O6 180°; C4-C5-O6-C7 -172°; C5-O6-C7-C8 61°; O6 on C7 axial; C8 on C7 equatorial; N13 on C12 axial; C17 on C18 equatorial	9.32
5	H21-N1-C2-O3 10°; N1-C2-C4-C5 -49°; C2-C4-C5-O6 72°; C4-C5-O6-C7 -171°; C5-O6-C7-C8 -52°; O6 on C7 equatorial; C8 on C7 axial; N13 on C12 equatorial; C17 on C18 axial; hydrogen bond N1-H···O6 2.15 Å; hydrogen bond O10-H···N20 1.93 Å	12.37

CN(CC(F)(F)F)c1ccc(CCO)cc1CCCn1cncn1:

conformer	shape	ΔE (kJ/mol)
1	C1-N2-C3-C4 -82°; N2-C3-C4-F5 -56°; C1-N2-C8-C9 -89°; C10-C11-C12-C13 -73°; C11-C12-C13-O14 -67°; hydrogen bond O14-H···N22 1.95 Å	0.00
2	C1-N2-C3-C4 -92°; N2-C3-C4-F5 -62°; C1-N2-C8-C9 -96°; C10-C11-C12-C13 -99°; C11-C12-C13-O14 -68°; hydrogen bond O14-H···N24 2.01 Å	6.67
3	C1-N2-C3-C4 -154°; N2-C3-C4-F5 -58°; C1-N2-C8-C9 -93°; C10-C11-C12-C13 -120°; C11-C12-C13-O14 54°	14.75
4	C1-N2-C3-C4 88°; N2-C3-C4-F5 -179°; C1-N2-C8-C9 94°; C10-C11-C12-C13 95°; C11-C12-C13-O14 66°	21.15
5	C1-N2-C3-C4 -91°; N2-C3-C4-F5 179°; C1-N2-C8-C9 -90°; C10-C11-C12-C13 -80°; C11-C12-C13-O14 -62°	22.24

C[Si](C)(C)[C@H]1CC[C@H]2[C@H]1CN2C(=O)O:

conformer	shape	ΔE (kJ/mol)
1	C1-Si2-C5-C6 -58°; C10-N11-C12-O13 29°; N11-C12-O14-H33 -177°	0.00
2	C1-Si2-C5-C6 -59°; C10-N11-C12-O13 22°; N11-C12-O14-H33 -7°	18.08
3	C1-Si2-C5-C6 -58°; C10-N11-C12-O13 -133°; N11-C12-O14-H33 7°	20.24

CN[C@H]1CC[C@H](SC)C[C@H]1/N=N/c1nccs1:

conformer	shape	ΔE (kJ/mol)
1	C1-N2-C3-C4 74°; C5-C6-S7-C8 67°; C9-C10-N11-N12 -125°; N11-N12-C13-N14 -179°; N2 on C3 equatorial; S7 on C6 equatorial; N11 on C10 axial	0.00
2	C1-N2-C3-C4 71°; C5-C6-S7-C8 170°; C9-C10-N11-N12 -104°; N11-N12-C13-N14 9°; N2 on C3 axial; S7 on C6 axial; N11 on C10 equatorial	10.63
3	C1-N2-C3-C4 178°; C5-C6-S7-C8 168°; C9-C10-N11-N12 -112°; N11-N12-C13-N14 14°; N2 on C3 equatorial; S7 on C6 equatorial; N11 on C10 axial	10.79
4	C1-N2-C3-C4 177°; C5-C6-S7-C8 67°; C9-C10-N11-N12 -116°; N11-N12-C13-N14 16°; N2 on C3 equatorial; S7 on C6 equatorial; N11 on C10 axial	10.97
5	C1-N2-C3-C4 71°; C5-C6-S7-C8 71°; C9-C10-N11-N12 -107°; N11-N12-C13-N14 14°; N2 on C3 axial; S7 on C6 axial; N11 on C10 equatorial	11.26

CN[C@H]1CC[C@H](SC)C[C@@H]1/N=N/c1nccs1:

conformer	shape	ΔE (kJ/mol)
1	C1-N2-C3-C4 148°; C5-C6-S7-C8 -65°; C9-C10-N11-N12 107°; N11-N12-C13-N14 179°; N2 on C3 equatorial; S7 on C6 equatorial; N11 on C10 equatorial	0.00
2	C1-N2-C3-C4 67°; C5-C6-S7-C8 -65°; C9-C10-N11-N12 111°; N11-N12-C13-N14 177°; N2 on C3 equatorial; S7 on C6 equatorial; N11 on C10 equatorial	0.76
3	C1-N2-C3-C4 76°; C5-C6-S7-C8 68°; C9-C10-N11-N12 -81°; N11-N12-C13-N14 -179°; N2 on C3 equatorial; S7 on C6 equatorial; N11 on C10 equatorial	6.61
4	C1-N2-C3-C4 69°; C5-C6-S7-C8 171°; C9-C10-N11-N12 100°; N11-N12-C13-N14 3°; N2 on C3 equatorial; S7 on C6 equatorial; N11 on C10 equatorial	8.24
5	C1-N2-C3-C4 69°; C5-C6-S7-C8 -64°; C9-C10-N11-N12 102°; N11-N12-C13-N14 -3°; N2 on C3 equatorial; S7 on C6 equatorial; N11 on C10 equatorial	10.25